**Bond lengths and angles, computed (gas phase, atoms numbered as in the SMILES, hydrogens last)**

**CP(C)COCS**

| bond | length (Å) |
| --- | --- |
| C1-P2 | 1.835 |
| P2-C3 | 1.835 |
| P2-C4 | 1.840 |
| C4-O5 | 1.420 |
| O5-C6 | 1.398 |
| C6-S7 | 1.820 |
| C1-H8 | 1.090 |
| C1-H9 | 1.089 |
| C1-H10 | 1.089 |
| C3-H11 | 1.089 |
| C3-H12 | 1.090 |
| C3-H13 | 1.089 |
| C4-H14 | 1.095 |
| C4-H15 | 1.097 |
| C6-H16 | 1.093 |
| C6-H17 | 1.085 |
| S7-H18 | 1.337 |

| angle | value (degrees) |
| --- | --- |
| C1-P2-C3 | 99.8 |
| C1-P2-C4 | 99.5 |
| C3-P2-C4 | 99.1 |
| P2-C4-O5 | 112.2 |
| C4-O5-C6 | 113.5 |
| O5-C6-S7 | 115.0 |

**CP(C)COCc1ccc(C#N)cc1**

| bond | length (Å) |
| --- | --- |
| C1-P2 | 1.836 |
| P2-C3 | 1.835 |
| P2-C4 | 1.840 |
| C4-O5 | 1.419 |
| O5-C6 | 1.413 |
| C6-C7 | 1.509 |
| C7:C8 | 1.392 |
| C8:C9 | 1.389 |
| C9:C10 | 1.394 |
| C10-C11 | 1.434 |
| C11#N12 | 1.158 |
| C10:C13 | 1.398 |
| C13:C14 | 1.385 |
| C14:C7 | 1.396 |
| C1-H15 | 1.090 |
| C1-H16 | 1.089 |
| C1-H17 | 1.089 |
| C3-H18 | 1.089 |
| C3-H19 | 1.089 |
| C3-H20 | 1.089 |
| C4-H21 | 1.096 |
| C4-H22 | 1.097 |
| C6-H23 | 1.096 |
| C6-H24 | 1.090 |
| C8-H25 | 1.082 |
| C9-H26 | 1.080 |
| C13-H27 | 1.080 |
| C14-H28 | 1.081 |

| angle | value (degrees) |
| --- | --- |
| C1-P2-C3 | 99.7 |
| C1-P2-C4 | 99.0 |
| C3-P2-C4 | 99.7 |
| P2-C4-O5 | 112.5 |
| C4-O5-C6 | 112.3 |
| O5-C6-C7 | 112.7 |
| C6-C7-C8 | 121.0 |
| C6-C7-C14 | 119.7 |
| C8-C7-C14 | 119.3 |
| C7-C8-C9 | 120.7 |
| C8-C9-C10 | 119.5 |
| C9-C10-C11 | 120.0 |
| C9-C10-C13 | 120.2 |
| C11-C10-C13 | 119.8 |